## Computed electron affinities of radicals (gas phase, 298.15 K, ±0.02 eV)

radical: anion | electron affinity (eV)
N#C[C]1CC(C2CC2)C(=O)O1: N#C[C-]1CC(C2CC2)C(=O)O1 | 1.775
N#CC1C[C](C2CC2)C(=O)O1: N#CC1C[C-](C2CC2)C(=O)O1 | 2.135
N#C[C]1CC(C=O)C(=O)O1: N#C[C-]1CC(C=O)C(=O)O1 | 2.045
N#CC1C[C](C=O)C(=O)O1: N#CC1C[C-](C=O)C(=O)O1 | 3.449
N#C[C]1CC(CO)OC1=O: N#C[C-]1CC(CO)OC1=O | 2.949
N#CC1CC(C[O])OC1=O: N#CC1CC(C[O-])OC1=O | 3.083
N#C[C]1CC(Cc2ccccc2)OC1=O: N#C[C-]1CC(Cc2ccccc2)OC1=O | 2.788
N#C[C]1CC(N)C(=O)O1: N#C[C-]1CC(N)C(=O)O1 | 1.893
N#CC1C[C](N)C(=O)O1: N#CC1C[C-](N)C(=O)O1 | 1.725
N#CC1CC([NH])C(=O)O1: N#CC1CC([NH-])C(=O)O1 | 2.087
N#C[C]1CC(N)OC1=O: N#C[C-]1CC(N)OC1=O | 2.856